**Reaction thermochemistry, calculated (gas phase, 298.15 K, ±0.8 kcal/mol)**

reaction	reaction enthalpy (kcal/mol)
COC(=O)CC(=O)OC(=O)CSC + C -> COC(C)=O + CSCC(=O)OC(C)=O	-1.3
COC(=O)CC(=O)OC(=O)CSC + O -> CO + CSCC(=O)OC(=O)CC(=O)O	5.4
COC(=O)CC(=O)OC(=O)CSC + O -> COC(=O)CC(=O)O + CSCC(=O)O	-9.8
COC(=O)CC(=O)OC(=O)CSC + ClCl -> COC(=O)C(Cl)C(=O)OC(=O)CSC + Cl	-20.1
COCC(=O)OC(=O)CC(=O)OC + C -> COC + COC(=O)CC(=O)OC(C)=O	1.9
COCC(=O)OC(=O)CC(=O)OC + ClCl -> COCC(=O)OC(=O)CC(=O)OCCl + Cl	-26.2
COCC(=O)OC(=O)CC(=O)OC + O -> CO + COCC(=O)OC(=O)CC(=O)O	5.5
COCC(=O)OC(=O)CC(=O)OC + O -> COC(=O)CC(=O)O + COCC(=O)O	-9.2
COCC(=O)OC(=O)CN + C -> CN + COCC(=O)OC(C)=O	4.4
COCC(=O)OC(=O)CN + O -> COCC(=O)O + NCC(=O)O	-9.4
COCC(=O)OC(=O)CN + C -> CC(=O)OC(=O)CN + COC	3.0
COCC(=O)OC(=O)CN + ClCl -> COCC(=O)OC(=O)C(N)Cl + Cl	-29.3
COCCC(=O)OC(=O)CCC(C)=O + ClCl -> CC(=O)CCC(=O)OC(=O)CCOCCl + Cl	-33.5
COCCC(=O)OC(=O)CCC(C)=O + ClCl -> COCC(Cl)C(=O)OC(=O)CCC(C)=O + Cl	-23.8
COCCC(=O)OC(=O)CCC(C)=O + C#N -> COCCC(=O)OC(=O)CCC(C)(O)C#N	-8.3
COCCC(=O)OC(=O)CCC(C)=O + NO -> COCCC(=O)OC(=O)CCC(C)=NO + O	-9.5
COCCC(=O)OC(=O)CF + C -> CCF + COCCC(=O)OC=O	1.9
COCCC(=O)OC(=O)CF + C -> CF + COCCC(=O)OC(C)=O	0.2
COCCC(=O)OC(=O)CF + ClCl -> COCCC(=O)OC(=O)C(F)Cl + Cl	-25.7
COCCC(=O)OC(=O)CF + ClCl -> O=C(CF)OC(=O)CCOCCl + Cl	-31.6
COCCC(=O)OC(=O)CSC + O -> COCCC(=O)O + CSCC(=O)O	-8.6
COCCC(=O)OC(=O)CSC + OO -> COCCC(=O)OC(=O)CS(C)=O + O	-51.9
COCCC(=O)OC(=O)CSC + ClCl -> COCCC(=O)OC(=O)CSCCl + Cl	-24.4
COCCC(=O)OC(=O)CSC + C -> CCCOC + CSCC(=O)OC=O	9.1
COCCC(=O)OC(=O)Cc1ccccc1 + O[N+](=O)[O-] -> COCCC(=O)OC(=O)Cc1ccc([N+](=O)[O-])cc1 + O	-30.7
COCCC(=O)OC(=O)Cc1ccccc1 + ClCl -> COCCC(=O)OC(=O)C(Cl)c1ccccc1 + Cl	-25.5
COCCC(=O)OC(=O)Cc1ccccc1 + C -> CCc1ccccc1 + COCCC(=O)OC=O	6.6
COCCC(=O)OC(=O)Cc1ccccc1 + ClCl -> COCCC(=O)OC(=O)Cc1ccc(Cl)cc1 + Cl	-30.7
COc1ccc(CC(=O)OC(=O)CS)cc1 + ClCl -> COc1ccc(C(Cl)C(=O)OC(=O)CS)cc1 + Cl	-23.1
COc1ccc(CC(=O)OC(=O)CS)cc1 + ClCl -> COc1ccc(CC(=O)OC(=O)CS)cc1Cl + Cl	-25.7
COc1ccc(CC(=O)OC(=O)CS)cc1 + ClCl -> COc1ccc(CC(=O)OC(=O)CS)c(Cl)c1 + Cl	-28.2
COc1ccc(CC(=O)OC(=O)CS)cc1 + O[N+](=O)[O-] -> COc1ccc(CC(=O)OC(=O)CS)cc1[N+](=O)[O-] + O	-21.8
CP(C)CC(=O)OC(=O)CC1CCC1 + [H][H] -> CCC(C)CC(=O)OC(=O)CP(C)C	-33.6
CP(C)CC(=O)OC(=O)CC1CCC1 + ClCl -> CP(C)CC(=O)OC(=O)C(Cl)C1CCC1 + Cl	-25.3
CP(C)CC(=O)OC(=O)CC1CCC1 + [H][H] -> CCCCCC(=O)OC(=O)CP(C)C	-33.7
CP(C)CC(=O)OC(=O)CC1CCC1 + C -> CC(=O)OC(=O)CC1CCC1 + CP(C)C	3.1
CP(C)CC(=O)OC(=O)C[SiH3] + C -> CC(=O)OC(=O)CP(C)C + C[SiH3]	0.1
CP(C)CC(=O)OC(=O)C[SiH3] + C -> CC(=O)OC(=O)C[SiH3] + CP(C)C	2.1
CP(C)CC(=O)OC(=O)C[SiH3] + ClCl -> CP(C)CC(=O)OC(=O)C([SiH3])Cl + Cl	-22.3
CP(C)CC(=O)OC(=O)C[SiH3] + O -> CP(C)CC(=O)O + O=C(O)C[SiH3]	-9.7
CS(=O)(=O)CC(=O)OC(=O)CCCl + O -> CS(=O)(=O)CC(=O)O + O=C(O)CCCl	-9.6
CS(=O)(=O)CC(=O)OC(=O)CCCl -> C=CC(=O)OC(=O)CS(C)(=O)=O + Cl	14.4
CS(=O)(=O)CC(=O)OC(=O)CCCl + C -> CCCCl + CS(=O)(=O)CC(=O)OC=O	8.3
CS(=O)(=O)CC(=O)OC(=O)CCCl + C -> CCC(=O)OC(=O)CS(C)(=O)=O + CCl	2.7
CS(=O)(=O)CC(=O)OC(=O)CCF + ClCl -> CS(=O)(=O)CC(=O)OC(=O)CC(F)Cl + Cl	-29.4
CS(=O)(=O)CC(=O)OC(=O)CCF + C -> CC(=O)OC(=O)CS(C)(=O)=O + CCF	0.4
CS(=O)(=O)CC(=O)OC(=O)CCF + C -> CCC(=O)OC(=O)CS(C)(=O)=O + CF	3.7
CS(=O)(=O)CC(=O)OC(=O)CCF + O -> CS(=O)(=O)CC(=O)O + O=C(O)CCF	-10.0